Calculated heats of reaction (gas phase, 298.15 K, from a machine-learned potential, ±3 kJ/mol)

reaction	type	ΔH (kJ/mol)
NC(=O)c1ncc([N+](=O)[O-])cn1 + methane, C = Cc1ncc([N+](=O)[O-])cn1 + formamide, NC=O	exchange of groups with methane	10.6